## Acidities, computed (isolated molecules, 298.15 K, ±0.019 eV)

### COCOCC(=O)OC

ion formed: atom; deprotonation enthalpy (eV)
- COCO[CH-]C(=O)OC: C; 16.005

### COCOCC(N)=O

- COCOCC([NH-])=O: N; 15.523
- COCO[CH-]C(N)=O: C; 16.251

### COCOCO

- COCOC[O-]: O; 15.726

### COCOCS

- COCOC[S-]: S; 15.106